Computed tautomers (gas phase, 298.15 K, from a machine-learned potential, ±0.5 kcal/mol)

| tautomer A | tautomer B | ΔH (A to B) (kcal/mol) | ΔG (A to B) (kcal/mol) |
| --- | --- | --- | --- |
| COC(=O)CC(O)CSC | COC(O)=CC(O)CSC | 24.3 | 24.3 |
| COC(=O)CC(O)Cc1ccccc1 | COC(O)=CC(O)Cc1ccccc1 | 26.3 | 26.7 |
| COCC(O)COC(C)=O | C=C(O)OCC(O)COC | 27.1 | 26.6 |